Dissociation curves (calculated, gas phase, molecules kept rigid in the shapes that they have in contact, zero with the same shapes far apart, machine-learned potential, ±0.004 eV):

**CC(=O)[O-] (acetate) and CC(C)C (isobutane), O···C**

distance (Å): interaction energy (eV)
2.99: -0.241
3.19: -0.345
3.39: -0.370
3.59: -0.355
3.79: -0.323
4.09: -0.265
4.39: -0.211
4.89: -0.141
5.39: -0.094
6.39: -0.044
7.39: -0.022
9.39: -0.008

**CNC(=O)CS and CN(C)C (trimethylamine), S···N**

3.00: -0.199
3.20: -0.349
3.40: -0.384
3.60: -0.363
3.80: -0.321
4.10: -0.249
4.40: -0.185
4.90: -0.109
5.40: -0.063
6.40: -0.022
7.40: -0.008
9.40: -0.001

**[SiH3]C[C@@H]1CO1 and CC(=O)O (acetic acid), O···H**

1.34: -0.111
1.54: -0.426
1.74: -0.491
1.94: -0.456
2.14: -0.389
2.44: -0.288
2.74: -0.207
3.24: -0.121
3.74: -0.074
4.74: -0.032
5.74: -0.016
7.74: -0.006

**CF (fluoromethane) and CS(C)(=O)=O (dimethyl sulfone), F···S**

3.20: -0.121
3.40: -0.214
3.60: -0.235
3.80: -0.223
4.00: -0.198
4.30: -0.157
4.60: -0.122
5.10: -0.080
5.60: -0.054
6.60: -0.029
7.60: -0.017
9.60: -0.007

**C[C@@](N)(O)C=O and CC(N)=O (acetamide), O···H**

1.54: -0.199
1.74: -0.449
1.94: -0.505
2.14: -0.475
2.34: -0.416
2.64: -0.320
2.94: -0.239
3.44: -0.147
3.94: -0.094
4.94: -0.042
5.94: -0.022
7.94: -0.009

**O=[N+]([O-])C[SiH3] and CC#N (acetonitrile), N···C**

2.67: -0.143
2.87: -0.275
3.07: -0.304
3.27: -0.288
3.47: -0.255
3.77: -0.202
4.07: -0.158
4.57: -0.106
5.07: -0.074
6.07: -0.040
7.07: -0.024
9.07: -0.011